## Conformers, computed (gas phase, atoms numbered as in the SMILES, hydrogens last, ±0.1 kcal/mol)

### CS[C@@H](O)/C=C\C(=O)[N+](=O)[O-]

conformer: shape | relative energy (kcal/mol)
1: C1-S2-C3-O4 -62°; S2-C3-O4-H16 -54°; S2-C3-C5-C6 82°; C5-C6-C7-O8 -2°; C6-C7-N9-O10 -167° | 0.00
2: C1-S2-C3-O4 65°; S2-C3-O4-H16 61°; S2-C3-C5-C6 -91°; C5-C6-C7-O8 4°; C6-C7-N9-O10 14°; hydrogen bond O4-H···O8 1.87 Å | 0.44
3: C1-S2-C3-O4 65°; S2-C3-O4-H16 61°; S2-C3-C5-C6 -88°; C5-C6-C7-O8 2°; C6-C7-N9-O10 -9°; hydrogen bond O4-H···O8 1.86 Å | 0.46
4: C1-S2-C3-O4 69°; S2-C3-O4-H16 41°; S2-C3-C5-C6 87°; C5-C6-C7-O8 -2°; C6-C7-N9-O10 -3° | 0.51
5: C1-S2-C3-O4 -64°; S2-C3-O4-H16 -39°; S2-C3-C5-C6 -111°; C5-C6-C7-O8 101°; C6-C7-N9-O10 -18° | 0.71

### C[Si](C)(C)C(=O)/C=C/[C@@H](O)CF

1: C1-Si2-C5-O6 -117°; Si2-C5-C7-C8 0°; C7-C8-C9-O10 -3°; C8-C9-O10-H25 176°; C8-C9-C11-F12 177° | 0.00
2: C1-Si2-C5-O6 128°; Si2-C5-C7-C8 -174°; C7-C8-C9-O10 -2°; C8-C9-O10-H25 175°; C8-C9-C11-F12 178° | 0.05
3: C1-Si2-C5-O6 -1°; Si2-C5-C7-C8 2°; C7-C8-C9-O10 5°; C8-C9-O10-H25 67°; C8-C9-C11-F12 -64° | 0.64
4: C1-Si2-C5-O6 -123°; Si2-C5-C7-C8 179°; C7-C8-C9-O10 3°; C8-C9-O10-H25 72°; C8-C9-C11-F12 -67° | 1.18
5: C1-Si2-C5-O6 3°; Si2-C5-C7-C8 -4°; C7-C8-C9-O10 122°; C8-C9-O10-H25 -57°; C8-C9-C11-F12 63° | 1.37

### C[Si](C)(C)C(=O)/C=C\[C@@H](O)CF

1: C1-Si2-C5-O6 1°; Si2-C5-C7-C8 157°; C7-C8-C9-O10 69°; C8-C9-O10-H25 -69°; C8-C9-C11-F12 58°; hydrogen bond O10-H···O6 1.91 Å | 0.00
2: C1-Si2-C5-O6 122°; Si2-C5-C7-C8 157°; C7-C8-C9-O10 73°; C8-C9-O10-H25 -69°; C8-C9-C11-F12 -53°; hydrogen bond O10-H···O6 1.98 Å | 1.10
3: C1-Si2-C5-O6 -16°; Si2-C5-C7-C8 -162°; C7-C8-C9-O10 151°; C8-C9-O10-H25 77°; C8-C9-C11-F12 -65° | 1.12

### C[Si](C)(C)C(=O)/C=C/[C@@H](O)F

1: C1-Si2-C5-O6 119°; Si2-C5-C7-C8 -2°; C7-C8-C9-O10 127°; C8-C9-O10-H24 -174° | 0.00
2: C1-Si2-C5-O6 114°; Si2-C5-C7-C8 178°; C7-C8-C9-O10 -120°; C8-C9-O10-H24 46° | 0.57
3: C1-Si2-C5-O6 125°; Si2-C5-C7-C8 171°; C7-C8-C9-O10 10°; C8-C9-O10-H24 -172° | 1.11
4: C1-Si2-C5-O6 -123°; Si2-C5-C7-C8 178°; C7-C8-C9-O10 115°; C8-C9-O10-H24 46° | 1.44
5: C1-Si2-C5-O6 122°; Si2-C5-C7-C8 -4°; C7-C8-C9-O10 119°; C8-C9-O10-H24 -68° | 3.23

### C[Si](C)(C)C(=O)/C=C\[C@@H](O)F

1: C1-Si2-C5-O6 -128°; Si2-C5-C7-C8 -146°; C7-C8-C9-O10 -61°; C8-C9-O10-H24 52°; hydrogen bond O10-H···O6 1.79 Å | 0.00
2: C1-Si2-C5-O6 51°; Si2-C5-C7-C8 162°; C7-C8-C9-O10 76°; C8-C9-O10-H24 -76°; hydrogen bond O10-H···O6 2.02 Å | 1.48
3: C1-Si2-C5-O6 140°; Si2-C5-C7-C8 159°; C7-C8-C9-O10 78°; C8-C9-O10-H24 -76°; hydrogen bond O10-H···O6 2.04 Å | 1.52

### C[Si](C)(C)[C@@H](O)/C=C/C(=O)C(N)=O

1: C1-Si2-C5-O6 -179°; Si2-C5-O6-H24 175°; Si2-C5-C7-C8 -107°; C7-C8-C9-O10 -1°; C8-C9-C11-N12 179° | 0.00
2: C1-Si2-C5-O6 61°; Si2-C5-O6-H24 179°; Si2-C5-C7-C8 -107°; C7-C8-C9-O10 174°; C8-C9-C11-N12 173° | 0.61
3: C1-Si2-C5-O6 176°; Si2-C5-O6-H24 -56°; Si2-C5-C7-C8 -111°; C7-C8-C9-O10 -2°; C8-C9-C11-N12 -179° | 1.59
4: C1-Si2-C5-O6 -62°; Si2-C5-O6-H24 -58°; Si2-C5-C7-C8 -112°; C7-C8-C9-O10 169°; C8-C9-C11-N12 167° | 1.76